**Computed geometry (isolated molecules, Å, at the energy minimum)**

41
C15H18F2N2O2S2
O -0.476 -1.445 0.449
C 1.441 -1.647 -2.460
C -0.512 1.051 -3.737
N -2.837 0.390 -0.380
C -2.438 -0.054 0.744
C 0.948 -1.302 4.269
H 0.971 -2.144 -1.608
H -3.225 -0.203 1.482
O 2.201 -0.533 -2.061
C -1.345 2.044 -3.245
H 1.493 -0.546 1.727
H -0.135 0.538 4.045
H -2.802 2.609 -1.766
C -0.097 0.824 1.351
C -1.032 -0.403 1.222
C -0.500 -0.146 -3.044
S 2.167 1.592 2.540
H -0.265 -2.177 -3.644
H -1.000 -1.986 2.670
N -1.218 -0.361 -1.933
C 0.365 -1.300 -3.478
C -2.130 1.849 -2.132
S 0.701 1.622 -0.063
F 0.963 -0.982 -4.685
H 1.659 0.003 -1.463
H -0.686 -1.256 -0.488
H 2.123 -2.352 -2.932
C 0.190 -0.298 3.419
H 1.812 -0.839 4.746
F -1.398 3.215 -3.878
H -1.967 -0.611 3.199
H 2.663 2.882 0.588
H 0.308 -1.710 5.051
C 0.989 0.268 2.255
H 3.042 1.160 0.332
H 1.299 -2.129 3.652
H 0.092 1.202 -4.616
C 2.331 1.862 0.762
C -2.008 0.618 -1.486
C -1.045 -0.898 2.694
H -0.642 1.595 1.903

Structure: C[C@@H]1C[C@@](O)(/C=N\c2cc(F)cc([C@@H](F)CO)n2)[C@@H]2SCS[C@@H]12

29
C8H18NOP
H 2.937 -0.764 -2.609
H 3.640 1.350 -0.230
H -1.924 2.133 1.662
H -2.918 -1.374 1.769
H -2.150 -2.817 1.117
H -2.966 0.764 1.299
N -1.066 -1.053 0.855
C 3.070 0.460 0.036
H 3.686 -0.426 -0.124
H -1.552 -2.098 2.627
H 2.810 0.521 1.092
H -0.161 2.063 -0.827
O -0.982 2.565 -0.710
H -1.947 0.757 -1.048
C -0.874 0.281 1.406
P 1.533 0.392 -0.970
H 0.069 0.685 1.045
C 0.929 -1.267 -0.629
H -0.793 0.192 2.496
C -2.010 1.232 1.051
C 2.274 0.103 -2.620
H -0.327 -2.767 0.049
H 2.842 0.981 -2.923
H 1.484 -0.064 -3.350
H -2.952 2.149 -0.645
H 1.464 -2.068 -1.130
C -0.136 -1.699 0.089
C -2.015 1.647 -0.412
C -1.964 -1.880 1.636

Structure: CN(/C=C\P(C)C)CCCO

37
C12H18N4O2S
H -0.864 6.088 -3.182
C 1.713 -2.928 2.317
N -0.577 5.129 -3.042
H -0.995 4.576 -3.778
C -1.050 4.653 -1.747
H -0.628 -2.213 3.645
S -0.840 -1.851 -0.713
H 1.160 -3.818 2.633
H -1.525 -0.729 1.872
C 1.453 -1.794 3.303
H 1.751 -2.095 4.308
O -0.660 -3.056 -1.474
H 0.255 -0.332 -3.730
H 1.424 -3.368 0.210
H 1.877 -1.697 0.568
C 1.272 -2.544 0.906
C -0.515 1.176 -2.312
H -0.806 -3.003 1.215
C -0.466 -0.983 1.886
C -0.640 3.223 -1.559
H -0.601 5.241 -0.952
C -0.423 -0.219 -2.889
H 2.769 -3.196 2.309
H 0.088 -0.098 1.565
C -0.199 -2.137 0.926
H -0.181 -0.547 3.973
H 2.071 -0.933 3.031
H 1.228 -1.028 -1.547
N -0.886 2.389 -2.612
N -0.086 2.917 -0.384
H -2.140 4.698 -1.628
C -0.014 -1.380 3.290
O -2.147 -1.266 -0.605
C 0.050 0.816 -1.093
H -1.377 -0.697 -3.102
N 0.293 1.643 -0.113
C 0.215 -0.636 -1.496

Structure: NCc1nnc2c(n1)C[C@@H]2S(=O)(=O)C1CCCCC1

53
C16H29N5O2S
H -2.517 -2.114 -0.973
H -2.064 -0.241 0.538
C -1.400 -1.106 0.536
C 3.059 3.781 1.095
N 0.746 3.876 -0.744
C 0.046 1.622 -0.174
O -1.011 1.784 -0.776
H 0.433 4.914 3.046
H 0.404 2.881 -2.466
H -0.241 4.107 -0.807
C 2.391 4.297 2.365
C -3.229 -4.648 -0.896
H -0.854 3.616 1.332
H -3.615 -5.625 -1.181
H -4.003 -1.746 0.950
C -2.148 -2.339 0.032
C 0.917 4.601 2.119
H 2.805 2.189 -0.355
C -3.341 -2.610 0.942
H 1.120 -2.159 0.692
C 0.770 -1.984 -0.332
N 1.180 3.348 -2.005
H 2.477 3.539 3.151
H 0.834 5.427 1.413
C -0.184 -0.803 -0.331
C 2.335 2.550 0.560
C -0.240 -3.168 -2.301
H 4.103 3.530 1.291
N 0.602 -3.256 -3.256
C 0.189 3.383 1.557
H 2.412 -3.540 -3.577
H 0.751 -4.094 -0.706
H -1.065 -1.275 1.565
H 1.641 -1.776 -0.953
H 3.045 4.559 0.332
H 1.467 4.129 -2.575
C 0.859 2.844 0.285
H -1.729 -5.518 0.120
N 0.508 0.389 0.126
C -1.201 -3.543 -0.022
H -3.342 -3.986 -1.752
N -1.840 -4.765 -0.543
H -2.983 -2.772 1.960
S -4.321 -4.068 0.448
H 0.182 2.582 2.302
C 0.069 -3.252 -0.834
H -0.528 -0.605 -1.349
H -1.256 -3.028 -2.647
H 2.408 1.764 1.320
H 1.433 0.296 0.504
O 1.907 -3.453 -2.766
H 2.903 5.189 2.727
H -0.884 -3.721 1.014

Structure: NNC1(C(=O)N[C@@H]2C[C@@H]3CSCN[C@H]3[C@@H](/C=N\O)C2)CCCCC1

27
C11H13NO2
H -4.065 -3.053 -0.234
H 4.060 0.092 1.003
C 0.864 0.466 0.007
H 3.297 1.366 -1.374
C -2.403 -2.282 -1.355
O 2.431 1.352 2.758
C 1.805 1.129 1.752
C -2.413 -0.172 0.450
C 1.936 1.552 0.281
H 0.385 -0.465 2.008
N 0.760 0.297 1.466
H 1.580 2.565 0.091
H 1.295 -0.414 -0.474
C -1.470 -0.187 -0.577
H 3.979 2.141 0.057
H -0.750 -1.277 -2.280
H -2.396 -3.099 -2.062
C -1.475 -1.254 -1.476
O 3.848 0.070 0.066
H -0.786 1.806 -0.201
C -3.343 -1.199 0.575
C 3.323 1.338 -0.286
H -0.208 1.114 -1.719
H -2.420 0.652 1.152
C -3.340 -2.257 -0.327
C -0.424 0.890 -0.673
H -4.072 -1.170 1.373

Structure: O=C1N[C@@H](Cc2ccccc2)[C@@H]1CO

20
C8H7BO4
C 1.154 -1.127 -0.251
H 2.357 -3.257 -2.426
C -1.217 1.367 0.622
H -0.772 1.990 2.651
H 3.612 -3.118 -0.004
H 0.326 -1.418 -2.241
H -2.416 1.260 -1.654
B -2.433 2.149 0.071
O -2.913 1.933 -1.186
C 2.766 -2.590 -0.401
O -0.637 0.441 -0.223
H 1.241 0.134 2.434
C 0.506 0.406 1.699
C 0.397 -0.123 0.447
H -3.769 3.496 0.437
O 2.193 -1.679 0.431
C 2.115 -2.628 -1.589
O -3.028 3.070 0.873
C -0.539 1.367 1.805
C 1.058 -1.671 -1.495

Structure: OB(O)c1ccc(-c2ccco2)o1